# Electron affinities of radicals, computed (isolated molecules, 298.15 K, from a machine-learned potential, ±2 kJ/mol)

radical: anion; electron affinity (kJ/mol)
CCC1CCC(C(F)(F)F)C(C[NH])C1: CCC1CCC(C(F)(F)F)C(C[NH-])C1; 101
[NH]CN=CCCN: [NH-]CN=CCCN; 107
[NH]CCC=NCN: [NH-]CCC=NCN; 118
[CH2]C(=O)Oc1cccnc1C(=O)OC: [CH2-]C(=O)Oc1cccnc1C(=O)OC; 235
COCC=CC(=O)[CH]C(F)(F)F: COCC=CC(=O)[CH-]C(F)(F)F; 278
O=C[C](Oc1nc2[nH]cnc2cc1C(F)F)c1cnnnc1: O=C[C-](Oc1nc2[nH]cnc2cc1C(F)F)c1cnnnc1; 300
[NH]C(=O)c1cnccn1: [NH-]C(=O)c1cnccn1; 310
NC(=O)[CH]C(=O)Cl: NC(=O)[CH-]C(=O)Cl; 329
[NH]C(=O)CC(=O)Cl: [NH-]C(=O)CC(=O)Cl; 332
N#CC1=C[N]C=N1: N#Cc1c[n-]cn1; 347
O=CC(Oc1nc2c(cc1C(F)F)N=C[N]2)c1cnnnc1: O=CC(Oc1nc2[n-]cnc2cc1C(F)F)c1cnnnc1; 405